Proton affinities, calculated (isolated molecules, 298.15 K, ±0.5 kcal/mol)

CC(C)(C)C1CCN(S(C)(=O)=O)CC1

ion formed,atom,proton affinity (kcal/mol)
CC(C)(C)C1CCN(S(C)(=O)=[OH+])CC1,O,200.0

CC(=O)OC1CCC(C#N)C1=O

ion formed,atom,proton affinity (kcal/mol)
CC(=[OH+])OC1CCC(C#N)C1=O,O,196.5
CC(=O)OC1CCC(C#[NH+])C1=O,N,195.9
CC(=O)[OH+]C1CCC(C#N)C1=O,O,176.6

CN=CCSC

ion formed,atom,proton affinity (kcal/mol)
C[NH+]=CCSC,N,225.0

N#CCC1CN1c1ccc(F)cc1

ion formed,atom,proton affinity (kcal/mol)
N#CCC1C[NH+]1c1ccc(F)cc1,N,214.6
[NH+]#CCC1CN1c1ccc(F)cc1,N,190.1

CS(=O)(=O)c1cnccc1N

ion formed,atom,proton affinity (kcal/mol)
CS(=O)(=O)c1c[nH+]ccc1N,N,226.9
CS(=O)(=O)c1cnccc1[NH3+],N,200.5
CS(=O)(=[OH+])c1cnccc1N,O,194.2

C[Si](C)(C)CC(=O)OO

ion formed,atom,proton affinity (kcal/mol)
C[Si](C)(C)CC(=[OH+])OO,O,198.9

O=C(O)c1ncccc1CCO

ion formed,atom,proton affinity (kcal/mol)
O=C(O)c1[nH+]cccc1CCO,N,222.6
OCCc1cccnc1C(O)=[OH+],O,214.8